## Calculated bonds broken and formed (isolated molecules, 298.15 K, bond dissociation enthalpies in kJ/mol, ±2 kJ/mol)

COCCCCCBr + methane (C) -> CCCCBr + CCOC: ΔH 10 kJ/mol
  broken: C-C in COCCCCCBr 377, C-H in methane (C) 438
  formed: C-C in CCCCBr 376, C-H in CCOC 429

COCCCCCOC + chloromethane (CCl) -> CCCOC + COCCCCl: ΔH -10 kJ/mol
  broken: C-C in COCCCCCOC 377, C-Cl in chloromethane (CCl) 350
  formed: C-C in CCCOC 378, C-Cl in COCCCCl 359

CSCCCCCC#N + bromine (BrBr) -> CSCCCCBr + N#CCBr: ΔH -3 kJ/mol
  broken: C-C in CSCCCCCC#N 349, Br-Br in bromine (BrBr) 192
  formed: C-Br in CSCCCCBr 301, C-Br in N#CCBr 243